**Enthalpies of isomers of C6H10O4S (calculated, gas phase, 298.15 K, ±0.2 kcal/mol)**

isomer: relative enthalpy (kcal/mol)
CS(=O)(=O)[C@@H]1CC[C@H]1C(=O)O: 0.0
CS(=O)(=O)[C@@H]1CC[C@@H]1C(=O)O: 2.0